# Reaction enthalpies from bond strengths, computed (gas phase, 298.15 K, bond dissociation enthalpies in kcal/mol, from a machine-learned potential, ±0.5 kcal/mol)

CCC(C)CC=O + bromine (BrBr) → O=CBr + CCC(C)CBr; broken C-C in CCC(C)CC=O 83.7, Br-Br in bromine (BrBr) 46.0; formed C-Br in O=CBr 67.7, C-Br in CCC(C)CBr 72.1; ΔH 129.7 - 139.8 = -10.1 kcal/mol

CCC(CC=O)Cc1ccc(Cl)cc1 + chloromethane (CCl) → CCC(C)Cc1ccc(Cl)cc1 + O=CCCl; broken C-C in CCC(CC=O)Cc1ccc(Cl)cc1 82.1, C-Cl in chloromethane (CCl) 83.6; formed C-C in CCC(C)Cc1ccc(Cl)cc1 88.7, C-Cl in O=CCCl 74.6; ΔH 165.7 - 163.3 = 2.4 kcal/mol

CCC(CC=O)S(C)=O + bromine (BrBr) → CS(=O)C(CBr)CC=O + bromomethane (CBr); broken C-C in CCC(CC=O)S(C)=O 87.6, Br-Br in bromine (BrBr) 46.0; formed C-Br in CS(=O)C(CBr)CC=O 68.8, C-Br in bromomethane (CBr) 70.2; ΔH 133.6 - 139.0 = -5.4 kcal/mol

CCC([SiH3])CC=O + methane (C) → acetaldehyde (CC=O) + CCC(C)[SiH3]; broken C-C in CCC([SiH3])CC=O 80.6, C-H in methane (C) 104.7; formed C-C in acetaldehyde (CC=O) 84.4, C-H in CCC(C)[SiH3] 98.3; ΔH 185.3 - 182.7 = 2.6 kcal/mol

CN(C)C(CC#N)CC=O + hydrogen bromide (Br) → CN(C)C(Br)CC=O + acetonitrile (CC#N); broken C-C in CN(C)C(CC#N)CC=O 73.0, Br-H in hydrogen bromide (Br) 87.2; formed C-Br in CN(C)C(Br)CC=O 68.0, C-H in acetonitrile (CC#N) 96.3; ΔH 160.2 - 164.3 = -4.1 kcal/mol

CN(C)C(CC=O)C[N+](=O)[O-] + chloromethane (CCl) → CC(C[N+](=O)[O-])N(C)C + O=CCCl; broken C-C in CN(C)C(CC=O)C[N+](=O)[O-] 70.7, C-Cl in chloromethane (CCl) 83.6; formed C-C in CC(C[N+](=O)[O-])N(C)C 78.6, C-Cl in O=CCCl 74.6; ΔH 154.3 - 153.2 = 1.1 kcal/mol

CN(C)CC(CC=O)c1ccccc1 + hydrogen ([H][H]) → CC(CN(C)C)c1ccccc1 + formaldehyde (C=O); broken C-C in CN(C)CC(CC=O)c1ccccc1 84.1, H-H in hydrogen ([H][H]) 104.1; formed C-H in CC(CN(C)C)c1ccccc1 101.2, C-H in formaldehyde (C=O) 88.1; ΔH 188.2 - 189.3 = -1.1 kcal/mol

COC(=O)C(CC=O)Cc1ccc([N+](=O)[O-])cc1 + hydrogen ([H][H]) → O=CCC(Cc1ccc([N+](=O)[O-])cc1)C(=O)O + methane (C); broken O-C in COC(=O)C(CC=O)Cc1ccc([N+](=O)[O-])cc1 88.4, H-H in hydrogen ([H][H]) 104.1; formed O-H in O=CCC(Cc1ccc([N+](=O)[O-])cc1)C(=O)O 109.5, C-H in methane (C) 104.7; ΔH 192.5 - 214.2 = -21.7 kcal/mol